Reaction enthalpies from bond strengths (calculated, gas phase, 298.15 K, bond dissociation enthalpies in kcal/mol, ±0.6 kcal/mol):

O=C(O)Cc1cc(-c2ccccc2)n[nH]1 + methane, C → toluene, Cc1ccccc1 + O=C(O)Cc1ccn[nH]1; broken C-C in O=C(O)Cc1cc(-c2ccccc2)n[nH]1 124.2, C-H in methane, C 104.7; formed C-C in toluene, Cc1ccccc1 103.0, C-H in O=C(O)Cc1ccn[nH]1 117.3; ΔH 228.9 - 220.3 = 8.6 kcal/mol

COc1cscc1[N+](=O)[O-] + chloromethane, CCl → dimethyl ether, COC + O=[N+]([O-])c1cscc1Cl; broken O-C in COc1cscc1[N+](=O)[O-] 101.4, C-Cl in chloromethane, CCl 83.6; formed O-C in dimethyl ether, COC 83.5, C-Cl in O=[N+]([O-])c1cscc1Cl 95.1; ΔH 185.0 - 178.6 = 6.4 kcal/mol

CC(C)(C)C1CCCC(Cl)C1 + chlorine, ClCl → CC(C)(C)C1(Cl)CCCC(Cl)C1 + hydrogen chloride, Cl; broken C-H in CC(C)(C)C1CCCC(Cl)C1 97.4, Cl-Cl in chlorine, ClCl 57.8; formed C-Cl in CC(C)(C)C1(Cl)CCCC(Cl)C1 83.8, H-Cl in hydrogen chloride, Cl 103.0; ΔH 155.2 - 186.8 = -31.6 kcal/mol